Calculated reaction energies (gas phase, 298.15 K, from a machine-learned potential, ±0.8 kcal/mol):

reaction: heat of reaction (kcal/mol)
- CC(=O)OCC(O)O + chlorine, ClCl ⇌ CC(=O)OCC(O)(O)Cl + hydrogen chloride, Cl: -33.9
- CC(=O)OCC(O)O ⇌ CC(=O)OCC(=O)O + hydrogen, [H][H]: 4.6
- CC(=O)OCC(O)c1ccc(Cl)cc1 + chlorine, ClCl ⇌ O=C(CCl)OCC(O)c1ccc(Cl)cc1 + hydrogen chloride, Cl: -22.0
- CC(=O)OCC(O)c1ccc(Cl)cc1 + chlorine, ClCl ⇌ CC(=O)OC(Cl)C(O)c1ccc(Cl)cc1 + hydrogen chloride, Cl: -30.1
- CC(=O)OCC(O)c1ccncc1 + chlorine, ClCl ⇌ O=C(CCl)OCC(O)c1ccncc1 + hydrogen chloride, Cl: -22.4
- CC(=O)OCC(O)c1ccncc1 + water, O ⇌ acetic acid, CC(=O)O + OCC(O)c1ccncc1: 3.1